Bonds broken and formed, computed (isolated molecules, 298.15 K, bond dissociation enthalpies in kJ/mol, from a machine-learned potential, ±2 kJ/mol)

C=CCc1ccon1 + CCl -> C=CC + ClCc1ccon1: ΔH 4 kJ/mol
  broken: C-C in C=CCc1ccon1 384, C-Cl in CCl 350
  formed: C-C in C=CC 423, C-Cl in ClCc1ccon1 307